## Calculated reaction energies (gas phase, 298.15 K, machine-learned potential, ±2 kJ/mol)

reaction: type; heat of reaction (kJ/mol)
O=[N+]([O-])c1nnsc1Cl + 3 [H][H] ⇌ Nc1nnsc1Cl + 2 O: reduction of the nitro group with hydrogen; -515